Bonds broken and formed, computed (gas phase, 298.15 K, bond dissociation enthalpies in kcal/mol, ±0.6 kcal/mol)

C=CN1CC([N+](=O)[O-])CC1=O + CCl -> CN1CC([N+](=O)[O-])CC1=O + C=CCl
Broken: N-C in C=CN1CC([N+](=O)[O-])CC1=O 110.3, C-Cl in CCl 83.6
Formed: N-C in CN1CC([N+](=O)[O-])CC1=O 94.2, C-Cl in C=CCl 94.6
ΔH = 193.9 - 188.8 = 5.1 kcal/mol